# Conformers, computed (gas phase, atoms numbered as in the SMILES, hydrogens last, machine-learned potential, ±0.1 kcal/mol)

## C=C(C)[C@@H]1C[N@@]1CC

conformer: shape, ΔE (kcal/mol)
- 1: C1-C2-C4-C5 76°; C5-N6-C7-C8 154°, 0.00
- 2: C1-C2-C4-C5 76°; C5-N6-C7-C8 -87°, 0.16
- 3: C1-C2-C4-C5 -40°; C5-N6-C7-C8 -87°, 0.97
- 4: C1-C2-C4-C5 -82°; C5-N6-C7-C8 156°, 1.95

## C=C(C)[C@@H]1C[N@]1Cl

- 1: C1-C2-C4-C5 -31°, 0.00
- 2: C1-C2-C4-C5 179°, 0.98